# Geometry, computed (gas phase, Å, at the energy minimum)

28
C9H15NO2S
C 0.657 -0.142 -0.475
H 1.123 -0.943 1.454
O -2.506 -1.015 2.004
H 0.155 1.339 0.980
N 1.982 0.378 -0.790
H -0.685 -2.667 1.491
H -4.791 -0.413 -1.545
H 4.922 1.188 0.237
H 1.384 -2.075 0.133
C -0.683 -1.894 0.726
C -1.680 0.445 0.318
H -1.038 -2.339 -0.208
S -2.516 0.120 -1.267
H -4.191 -1.102 -0.022
H 4.078 2.551 -0.486
H -2.267 1.188 0.857
H 4.341 1.083 -1.439
C -0.266 0.958 0.050
O 2.533 1.072 1.296
C 0.712 -1.305 0.512
H -0.308 1.783 -0.663
C 2.816 0.953 0.116
C 4.123 1.464 -0.444
C -1.692 -0.841 1.123
H 0.257 -0.514 -1.421
H 2.293 0.325 -1.741
C -4.179 -0.227 -0.667
H -4.573 0.631 -0.126

Structure: CS[C@@H]1C[C@@H](NC(C)=O)CCC1=O

27
C9H14O3S
H 3.232 0.891 -2.778
H -0.674 -1.335 -2.165
S 3.025 0.538 -0.405
H -1.391 0.579 -0.563
H 0.843 -0.191 1.354
C -2.956 1.627 2.880
H 0.955 0.614 -1.588
C 3.757 0.297 -2.032
H -0.302 -2.928 -1.494
H -3.314 2.645 2.980
O -1.931 2.390 0.839
C -2.170 1.497 1.610
H 4.784 0.648 -1.964
C 0.470 0.361 0.487
O 2.082 -2.213 -1.217
H 3.749 -0.755 -2.301
H 0.540 1.426 0.705
C -0.980 -0.025 0.248
C -0.281 -1.860 -1.290
H -2.166 -1.748 -0.230
H -2.322 1.369 3.725
C 1.162 -1.440 -1.100
O -1.755 0.225 1.432
C -1.119 -1.500 -0.062
H -0.779 -2.075 0.801
H -3.791 0.930 2.869
C 1.333 0.033 -0.738

Structure: CS[C@@H]1C[C@H](OC(C)=O)CCC1=O

30
C10H18OS
H -1.330 1.326 2.392
H -2.738 0.185 -1.453
C 0.578 1.014 1.497
H -2.267 -0.154 -3.116
C 0.353 -0.878 -2.600
C -0.844 -0.857 -1.655
H 0.810 1.134 -0.653
H 3.243 1.827 0.725
H 0.472 -1.250 -0.005
H -0.789 1.513 -0.052
H 4.189 0.337 0.861
H -0.130 0.713 3.520
H 0.840 2.063 1.650
C 3.205 0.742 0.641
S 2.078 0.051 1.863
H -0.229 -1.519 2.480
C -1.433 -1.015 0.818
H 0.843 0.097 -2.644
H 1.093 -1.614 -2.286
O -2.507 -1.492 0.522
C -1.892 0.141 -2.136
H 0.038 -1.128 -3.613
H 2.927 0.456 -0.371
C -0.393 -0.608 -0.213
C -1.024 -0.801 2.259
H -1.876 -1.027 2.896
H -1.304 -1.847 -1.664
C -0.503 0.619 2.500
C 0.057 0.831 0.074
H -1.469 1.141 -2.237

Structure: CS[C@@H]1CCC(=O)[C@@H](C(C)C)C1